## Binding of pairs of molecules (calculated, gas phase, best geometry found, against the relaxed molecules far apart, ±0.4 kJ/mol)

pair,energy gained on contact (kJ/mol)
methylamine (CN) with nitromethane (C[N+](=O)[O-]),24
chloride ([Cl-]) with butane (CCCC),29
C[C@@H](N)CN with methane (C),5
CC(=S)C#N with OC=O,23
CCC(C)=C=O with OC=O,27
N[C@@H]1CS1 with toluene (Cc1ccccc1),24